**Tautomers, computed (isolated molecules, 298.15 K, ±2 kJ/mol)**

| tautomer A | tautomer B | ΔH (A to B) (kJ/mol) | ΔG (A to B) (kJ/mol) |
| --- | --- | --- | --- |
| COCN=CCOC(C)=O | C=C(O)OCC=NCOC | 112.1 | 114.8 |
| CC(=O)N1CCC(S)C1 | C=C(O)N1CCC(S)C1 | 100.6 | 102.7 |
| CC(=O)c1nc2ccc(S)cc2[nH]1 | C=C(O)C1N=c2ccc(S)cc2=N1 | 190.4 | 195.8 |
| CC(=O)c1nc2ccc(S)cc2[nH]1 | C=C(O)c1nc2ccc(S)cc2[nH]1 | 44.9 | 48.1 |
| CC(=O)c1nc2ccc(S)cc2[nH]1 | CC(O)=c1nc2c([nH]1)=CC(=S)C=C2 | 122.5 | 126.5 |
| CC(=O)c1nc2ccc(S)cc2[nH]1 | C=C(O)c1nc2c([nH]1)=CC(=S)CC=2 | 158.2 | 162.4 |
| C#CC1CC(=O)N(CO)C1 | C#CC1C=C(O)N(CO)C1 | 115.5 | 118.1 |
| Sc1ccc2ccc(S)nc2c1 | S=C1C=CC2C=CC(S)=NC2=C1 | 172.1 | 172.3 |
| Sc1ccc2ccc(S)nc2c1 | S=C1C=CC2=CCC(S)=NC2=C1 | 119.5 | 119.5 |
| Sc1ccc2ccc(S)nc2c1 | S=C1CC=c2ccc(S)cc2=N1 | 158.1 | 157.1 |
| Sc1ccc2ccc(S)nc2c1 | S=C1C=Cc2ccc(=S)[nH]c2C1 | 78.4 | 79.5 |